Computed deprotonation enthalpies (gas phase, 298.15 K, ±0.4 kcal/mol)

**COc1ccncc1O**

| ion formed | atom | deprotonation enthalpy (kcal/mol) |
| --- | --- | --- |
| COc1ccncc1[O-] | O | 344.7 |

**CS(=O)C(O)S**

| ion formed | atom | deprotonation enthalpy (kcal/mol) |
| --- | --- | --- |
| CS(=O)C(O)[S-] | S | 331.2 |
| CS(=O)C([O-])S | O | 339.7 |
| [CH2-]S(=O)C(O)S | C | 361.5 |
| CS(=O)[C-](O)S | C | 364.5 |

**NC1CCN(F)C1**

| ion formed | atom | deprotonation enthalpy (kcal/mol) |
| --- | --- | --- |
| [NH-]C1CCN(F)C1 | N | 387.3 |

**O=C(O)CNCO**

| ion formed | atom | deprotonation enthalpy (kcal/mol) |
| --- | --- | --- |
| O=C([O-])CNCO | O | 332.7 |
| O=C(O)[CH-]NCO | C | 357.3 |

**Cc1n[nH]c(C)n1**

| ion formed | atom | deprotonation enthalpy (kcal/mol) |
| --- | --- | --- |
| Cc1n[n-]c(C)n1 | N | 347.2 |

**CC(O)COS(=O)(=O)O**

| ion formed | atom | deprotonation enthalpy (kcal/mol) |
| --- | --- | --- |
| CC(O)COS(=O)(=O)[O-] | O | 309.0 |